**Reaction enthalpies from bond strengths, computed (isolated molecules, 298.15 K, bond dissociation enthalpies in kJ/mol, ±2 kJ/mol)**

NCc1ccc2nc(N)[nH]c2c1 + C (methane) -> Cc1ccc2nc(N)[nH]c2c1 + CN (methylamine): ΔH 19.2 kJ/mol
  broken: C-C in NCc1ccc2nc(N)[nH]c2c1 400.3, C-H in C (methane) 438.0
  formed: C-C in Cc1ccc2nc(N)[nH]c2c1 431.3, C-H in CN (methylamine) 387.8